Reaction thermochemistry, computed (isolated molecules, 298.15 K, from a machine-learned potential, ±3 kJ/mol)

| reaction | heat of reaction (kJ/mol) |
| --- | --- |
| CCOc1nnnn1C + ClCl (chlorine) -> Cn1nnnc1OCCCl + Cl (hydrogen chloride) | -112 |
| CCOc1nnnn1C + C (methane) -> CC (ethane) + COc1nnnn1C | 26 |